Calculated positions (bohr), relaxed molecules. Atoms in no particular order

atom  x (bohr)  y (bohr)  z (bohr)
H1    1.437     -4.481    2.618
H2    3.240     7.924     0.932
O3    0.967     7.237     -2.191
C4    1.930     6.500     0.210
C5    -3.421    -2.893    -1.216
C6    -2.461    -4.553    3.671
H7    -2.116    -5.210    5.571
H8    4.467     -0.373    -2.638
Cl9   3.060     -5.509    -2.760
H10   0.442     -2.207    -4.062
H11   -7.358    -3.013    -0.170
C12   -4.928    -4.134    2.862
C13   1.202     -2.701    -2.216
C14   -0.481    -4.126    2.009
H15   0.622     2.420     -2.734
C16   -5.431    -3.313    0.428
C17   1.524     1.888     -0.957
H18   3.785     -1.185    0.505
H19   0.079     8.804     -1.998
H20   0.388     6.289     1.571
C21   3.281     4.005     -0.120
Cl22  -7.405    -4.656    4.934
C23   -0.938    -3.282    -0.447
C24   2.930     -0.604    -1.282
H25   0.016     1.661     0.436
H26   4.792     4.254     -1.507
H27   -3.801    -2.248    -3.120
H28   4.179     3.504     1.673

Bonds of each atom but hydrogen, with their lengths:
O3: C4 2.690, H19 1.811
C4: H2 2.065, O3 2.690, H20 2.068, C21 2.856
C5: C16 2.630, C23 2.628, H27 2.046
C6: H7 2.040, C12 2.630, C14 2.620
Cl9: C13 3.411
C12: C6 2.630, C16 2.618, Cl22 3.271
C13: Cl9 3.411, H10 2.057, C23 2.837, C24 2.873
C14: H1 2.043, C6 2.620, C23 2.637
C16: C5 2.630, H11 2.040, C12 2.618
C17: H15 2.063, C21 2.876, C24 2.880, H25 2.065
C21: C4 2.856, C17 2.876, H26 2.066, H28 2.067
Cl22: C12 3.271
C23: C5 2.628, C13 2.837, C14 2.637
C24: H8 2.063, C13 2.873, C17 2.880, H18 2.064

Aromatic bonds: C5:C16, C5:C23, C6:C12, C6:C14, C12:C16, C14:C23

SMILES: OCCCC[C@@H](Cl)c1ccc(Cl)cc1

Atoms in the order of the SMILES: O3, C4, C21, C17, C24, C13, Cl9, C23, C14, C6, C12, Cl22, C16, C5


atom  x (bohr)  y (bohr)  z (bohr)
C1    -3.810    -2.497    1.519
C2    0.497     -1.030    0.933
H3    1.689     1.888     3.490
H4    -5.370    -3.706    1.012
B5    3.113     0.778     -2.872
H6    1.161     3.716     -5.241
H7    -1.273    -3.942    -1.267
C8    0.848     2.536     -3.585
N9    -6.504    -0.636    4.812
H10   3.313     -2.978    -1.229
C11   -1.511    -2.606    0.263
H12   5.180     0.335     -6.422
H13   7.091     -0.473    -3.795
O14   -6.697    0.902     6.525
H15   4.520     -0.634    0.716
C16   5.612     0.799     -4.455
C17   -2.131    0.804     4.214
H18   0.380     3.758     -1.984
H19   6.379     2.719     -4.519
C20   -4.082    -0.778    3.476
C21   2.920     -1.070    -0.523
H22   -0.859    1.408     -3.887
O23   -8.190    -2.062    4.131
H24   -2.417    2.106     5.756
C25   0.149     0.662     2.931

Bonds of each atom but hydrogen, with their lengths:
C1: H4 2.038, C11 2.622, C20 2.619
C2: C11 2.639, C21 2.827, C25 2.641
B5: C8 2.955, C16 2.958, C21 2.995
C8: B5 2.955, H6 2.057, H18 2.068, H22 2.068
N9: O14 2.310, C20 2.770, O23 2.311
C11: C1 2.622, C2 2.639, H7 2.045
O14: N9 2.310
C16: B5 2.958, H12 2.067, H13 2.059, H19 2.069
C17: C20 2.618, H24 2.038, C25 2.620
C20: C1 2.619, N9 2.770, C17 2.618
C21: C2 2.827, B5 2.995, H10 2.072, H15 2.070
O23: N9 2.311
C25: C2 2.641, H3 2.046, C17 2.620

Double bond: N9=O23
Aromatic bonds: C1:C11, C1:C20, C2:C11, C2:C25, C17:C20, C17:C25

SMILES: CB(C)Cc1ccc([N+](=O)[O-])cc1

Atoms in the order of the SMILES: C8, B5, C16, C21, C2, C11, C1, C20, N9, O23, O14, C17, C25


atom  x (bohr)  y (bohr)  z (bohr)
H1    -0.898    3.127     3.488
H2    -4.748    0.560     -1.902
F3    1.839     -2.504    -3.950
H4    3.773     0.623     -0.764
C5    2.694     1.408     3.002
H6    3.387     1.787     4.894
H7    -0.801    -3.167    0.292
C8    4.356     1.027     1.151
H9    6.362     1.097     1.523
H10   -1.638    -3.821    -4.411
C11   -3.645    -0.140    -0.335
H12   -0.525    2.427     -1.276
H13   -4.713    -0.711    1.308
C14   -1.079    0.999     0.077
C15   -0.129    1.364     2.727
C16   -0.697    -2.152    -3.656
H17   -0.896    -0.135    3.932
F18   -1.341    -0.155    -5.145
C19   -1.307    -1.631    -0.958

Bonds of each atom but hydrogen, with their lengths:
F3: C16 2.577
C5: H6 2.050, C8 2.517, C15 2.837
C8: H4 2.042, C5 2.517, H9 2.041
C11: H2 2.040, H13 2.041, C14 2.838, C19 2.842
C14: C11 2.838, H12 2.044, C15 2.839, C19 2.836
C15: H1 2.068, C5 2.837, C14 2.839, H17 2.071
C16: F3 2.577, H10 2.059, F18 2.573, C19 2.815
F18: C16 2.573
C19: H7 2.044, C11 2.842, C14 2.836, C16 2.815

Double bond: C5=C8

SMILES: C=CC[C@@H]1C[C@H]1C(F)F

Atoms in the order of the SMILES: C8, C5, C15, C14, C11, C19, C16, F3, F18


atom  x (bohr)  y (bohr)  z (bohr)
C1    0.196     -2.862    -2.803
C2    1.633     0.640     3.198
H3    -1.427    7.965     -1.399
C4    -1.400    -2.730    2.804
H5    2.990     1.779     2.160
H6    -3.021    -1.537    3.293
C7    -0.393    1.607     -2.056
H8    -0.542    1.553     -4.096
N9    1.451     -4.911    -1.894
H10   0.200     1.885     4.025
H11   1.824     -6.316    -3.109
H12   2.444     -4.733    -0.289
N13   0.580     -1.280    1.550
C14   -0.738    4.064     -0.894
H15   -0.646    -3.551    4.536
H16   -1.162    6.065     -4.322
O17   -0.723    -2.803    -4.912
C18   -1.127    6.148     -2.280
H19   2.604     -0.301    4.754
C20   0.044     -0.668    -0.986
H21   -0.738    4.230     1.138
H22   -2.045    -4.246    1.581

Bonds of each atom but hydrogen, with their lengths:
C1: N9 2.569, O17 2.301, C20 2.853
C2: H5 2.053, H10 2.071, N13 2.741, H19 2.061
C4: H6 2.071, N13 2.756, H15 2.060, H22 2.052
C7: H8 2.046, C14 2.740, C20 2.552
N9: C1 2.569, H11 1.895, H12 1.896
N13: C2 2.741, C4 2.756, C20 2.663
C14: C7 2.740, C18 2.533, H21 2.039
O17: C1 2.301
C18: H3 2.041, C14 2.533, H16 2.044
C20: C1 2.853, C7 2.552, N13 2.663

Double bonds: C1=O17, C7=C20, C14=C18

SMILES: C=C/C=C(/C(N)=O)N(C)C

Atoms in the order of the SMILES: C18, C14, C7, C20, C1, N9, O17, N13, C2, C4